## Computed reaction enthalpies from bond strengths (gas phase, 298.15 K, bond dissociation enthalpies in kJ/mol, ±2 kJ/mol)

CC(=O)CNS(=O)(=O)CC(F)(F)F + hydrogen peroxide (OO) → O=C(O)CNS(=O)(=O)CC(F)(F)F + methanol (CO)
Broken: C-C in CC(=O)CNS(=O)(=O)CC(F)(F)F 364.9, O-O in hydrogen peroxide (OO) 209.5
Formed: C-O in O=C(O)CNS(=O)(=O)CC(F)(F)F 462.1, C-O in methanol (CO) 384.1
ΔH = 574.4 - 846.2 = -271.8 kJ/mol

CC(=O)CNS(=O)(=O)CCO + water (O) → O=S(=O)(CCO)NCO + acetaldehyde (CC=O)
Broken: C-C in CC(=O)CNS(=O)(=O)CCO 334.7, O-H in water (O) 496.4
Formed: C-O in O=S(=O)(CCO)NCO 400.8, C-H in acetaldehyde (CC=O) 372.9
ΔH = 831.1 - 773.7 = 57.4 kJ/mol

CC(=O)CNS(=O)(=O)CCl + bromine (BrBr) → CC(=O)Br + O=S(=O)(CCl)NCBr
Broken: C-C in CC(=O)CNS(=O)(=O)CCl 333.5, Br-Br in bromine (BrBr) 192.5
Formed: C-Br in CC(=O)Br 290.0, C-Br in O=S(=O)(CCl)NCBr 279.5
ΔH = 526.0 - 569.5 = -43.5 kJ/mol